# Calculated electron affinities of radicals (isolated molecules, 298.15 K, machine-learned potential, ±0.02 eV)

radical,anion,electron affinity (eV)
BrC1=C[N]N=C1,Brc1cn[n-]c1,3.242
Brc1cnn(C=NC2=C[N]N=N2)c1,Brc1cnn(C=Nc2c[n-]nn2)c1,3.594
Brc1ncsc1CCC1=CN=N[N]1,Brc1ncsc1CCc1cnn[n-]1,3.716
[C]#CC#CC(O)c1nnc(NN)o1,[C-]#CC#CC(O)c1nnc(NN)o1,3.905
C#CC#CC([O])c1nnc(NN)o1,C#CC#CC([O-])c1nnc(NN)o1,3.213
C#CC#CC(O)c1nnc([N]N)o1,C#CC#CC(O)c1nnc([N-]N)o1,2.113
C#CC#CC(O)c1nnc(N[NH])o1,C#CC#CC(O)c1nnc(N[NH-])o1,1.293
[C]#CC#CN1CCCO1,[C-]#CC#CN1CCCO1,2.942
[C]#CC#Cc1nc(C(C)=O)oc1OC(F)(F)F,[C-]#CC#Cc1nc(C(C)=O)oc1OC(F)(F)F,3.827
C#CC#Cc1nc(C([CH2])=O)oc1OC(F)(F)F,C#CC#Cc1nc(C([CH2-])=O)oc1OC(F)(F)F,2.556
[C]#CC#Cc1ncns1,[C-]#CC#Cc1ncns1,4.112